# Calculated conformers of CO[C@H]1CC[C@H](CCC[C@@H]2CCCCO2)C1 (gas phase, atoms numbered as in the SMILES, hydrogens last, machine-learned potential, ±0.1 kcal/mol)

| conformer | shape | ΔE (kcal/mol) |
| --- | --- | --- |
| 1 | C1-O2-C3-C4 171°; C5-C6-C7-C8 64°; C6-C7-C8-C9 -180°; C7-C8-C9-C10 177°; C8-C9-C10-C11 179°; C9 on C10 axial | 0.00 |
| 2 | C1-O2-C3-C4 70°; C5-C6-C7-C8 63°; C6-C7-C8-C9 -179°; C7-C8-C9-C10 60°; C8-C9-C10-C11 171°; C9 on C10 axial | 0.60 |
| 3 | C1-O2-C3-C4 68°; C5-C6-C7-C8 172°; C6-C7-C8-C9 172°; C7-C8-C9-C10 56°; C8-C9-C10-C11 173°; C9 on C10 axial | 0.64 |
| 4 | C1-O2-C3-C4 170°; C5-C6-C7-C8 -68°; C6-C7-C8-C9 168°; C7-C8-C9-C10 59°; C8-C9-C10-C11 174°; C9 on C10 axial | 1.48 |